**Computed reaction enthalpies from bond strengths (isolated molecules, 298.15 K, bond dissociation enthalpies in kcal/mol, ±0.6 kcal/mol)**

Clc1ccc(C2OC2c2ccc(Cl)cc2)cc1 + O → Oc1ccc(Cl)cc1 + Clc1ccc(C2CO2)cc1: ΔH 14.3 kcal/mol
  broken: C-C in Clc1ccc(C2OC2c2ccc(Cl)cc2)cc1 110.8, O-H in O 118.6
  formed: C-O in Oc1ccc(Cl)cc1 111.5, C-H in Clc1ccc(C2CO2)cc1 103.6

FC(F)C1OC1C1CC1 + ClCl → ClC1OC1C1CC1 + FC(F)Cl: ΔH -19.0 kcal/mol
  broken: C-C in FC(F)C1OC1C1CC1 99.4, Cl-Cl in ClCl 57.8
  formed: C-Cl in ClC1OC1C1CC1 90.0, C-Cl in FC(F)Cl 86.2

FC(F)C1OC1Cc1ccccc1 + F → FC(F)C1OC1F + Cc1ccccc1: ΔH 10.6 kcal/mol
  broken: C-C in FC(F)C1OC1Cc1ccccc1 84.9, F-H in F 136.3
  formed: C-F in FC(F)C1OC1F 121.1, C-H in Cc1ccccc1 89.5

N#CCC1OC1F + C → CC1OC1F + CC#N: ΔH -1.3 kcal/mol
  broken: C-C in N#CCC1OC1F 87.7, C-H in C 104.7
  formed: C-C in CC1OC1F 97.4, C-H in CC#N 96.3